**Isomers, computed (isolated molecules, 298.15 K)**

C8H13NO2 (±2 kJ/mol):

| isomer | relative enthalpy (kJ/mol) |
| --- | --- |
| CC[C@](O)(C#N)CCC(C)=O | 27 |
| NCCC(=O)/C=C(\O)C1CC1 | 106 |
| CN(C)C=C=CCCC(=O)O | 155 |
| C#CCCN(C)C(=O)COC | 239 |
| C=C(C)C[C@](O)(CC#N)OC | 106 |
| CN(C)[C@H]1CCC=C1C(=O)O | 42 |
| CCOc1occc1N(C)C | 186 |
| C#CCCNC(=O)CCCO | 148 |
| C#CC/N=C(\CCOC)OC | 311 |
| CN(C)CC(=O)/C=C/[C@H]1CO1 | 255 |
| C#CCCC(=O)O[C@H](C)CN | 153 |
| CC(=O)C/C=C(/C)NC(C)=O | 0 |

C9H14O (±0.8 kJ/mol):

| isomer | relative enthalpy (kJ/mol) |
| --- | --- |
| C#C[C@@H]1CC[C@H](CO)CC1 | 7 |
| C#C[C@@H]1CC[C@@H](CO)CC1 | 0 |

C13H18N6O2 (±4 kJ/mol):

| isomer | relative enthalpy (kJ/mol) |
| --- | --- |
| Cc1onc([C@H](N)CO)c1[C@@H](C)C/C=N/c1cnncn1 | 361 |
| CC(=O)NC[C@](C)(C/C=N\O)c1c(N)cnc2nc[nH]c12 | 158 |
| O=C(N[C@@H]1C[C@](/C=N/O)(/C=N/C2CCC2)C1)n1cncn1 | 400 |
| C#C[C@]1(/C=N\O)CCc2nccc(N)c2C[C@](O)(NN)N1 | 476 |
| C#Cc1n[nH]c(N(N)[C@](C)(O)c2ocnc2C(C)(C)C)n1 | 366 |
| Cc1ccc(O[C@H](c2cc(NO)nnn2)C(C)(C)C)nn1 | 473 |
| CC(=O)N(CCCc1nnc(C)[nH]1)c1cccn1C(N)=O | 0 |
| CNC#Cc1ncnnc1NC(=O)N[C@H]1CCCC[C@H]1O | 266 |

C8H13NO2 (±0.9 kJ/mol):

| isomer | relative enthalpy (kJ/mol) |
| --- | --- |
| C=CCC/C(=N/C)C(=O)OC | 0 |
| C=CCC/C(=N\C)C(=O)OC | 0 |

C6H6N2O2 (±1.9 kJ/mol):

| isomer | relative enthalpy (kJ/mol) |
| --- | --- |
| Cc1ncncc1C(=O)O | 0 |
| Cc1cnncc1C(=O)O | 101 |
| c1cnc2c(n1)COCO2 | 127 |
| O=C(CO)c1ccnnc1 | 195 |
| CCOc1nc(C#N)co1 | 144 |
| CC(=O)c1nccn1C=O | 57 |
| O/N=C/c1ccncc1O | 200 |
| O=CNc1ncccc1O | 9 |

C9H12BClF2O2S (±1.1 kJ/mol):

| isomer | relative enthalpy (kJ/mol) |
| --- | --- |
| C=CC(=C)[C@]1(B(O)O)SC[C@@H](C(F)F)[C@@H]1Cl | 15 |
| C=CC(=C)[C@]1(B(O)O)SC[C@@H](C(F)F)[C@H]1Cl | 4 |
| C=CC(=C)[C@]1(B(O)O)SC[C@H](C(F)F)[C@@H]1Cl | 0 |
| C=CC(=C)[C@]1(B(O)O)SC[C@H](C(F)F)[C@H]1Cl | 10 |

C6H8NP (±1.5 kJ/mol):

| isomer | relative enthalpy (kJ/mol) |
| --- | --- |
| CP(C)[C@H]1C=C1C#N | 234 |
| CP(C)C=C=CC#N | 135 |
| C[P@H]c1ccncc1 | 0 |
| PCc1ccncc1 | 5 |
| C#CCC[P@H]CC#N | 174 |

C8H9ClO3 (±2 kJ/mol):

| isomer | relative enthalpy (kJ/mol) |
| --- | --- |
| OCC(O)(O)c1ccc(Cl)cc1 | 0 |
| CC(=O)O[C@H](CCl)c1ccco1 | 50 |
| O=C(O)[C@H](CCl)Cc1ccco1 | 14 |
| OC(O)(Cl)COc1ccccc1 | 32 |
| C#CCCC(=O)OC(=O)CCCl | 145 |